Acidities (computed, isolated molecules, 298.15 K, ±0.6 kcal/mol):

**CN(C)C1CCC(C#N)CC1C(N)=O**

ion formed: atom | deprotonation enthalpy (kcal/mol)
CN(C)C1CCC(C#N)CC1C([NH-])=O: N | 351.3
CN(C)C1CCC(C#N)C[C-]1C(N)=O: C | 362.6
CN(C)C1CC[C-](C#N)CC1C(N)=O: C | 370.9

**CN(C)C1CCC(C(=O)O)C(C#N)C1**

CN(C)C1CCC(C(=O)[O-])C(C#N)C1: O | 331.0
CN(C)C1CC[C-](C(=O)O)C(C#N)C1: C | 354.7
CN(C)C1CCC(C(=O)O)[C-](C#N)C1: C | 362.0

**CN(C)C1CCC(C(=O)O)C(CO)C1**

CN(C)C1CCC(C(=O)[O-])C(CO)C1: O | 333.2
CN(C)C1CC[C-](C(=O)O)C(CO)C1: C | 356.2

**CN(C)C1CCC(O)CC1C(C)(C)C**

CN(C)C1CCC([O-])CC1C(C)(C)C: O | 373.2

**COC(=O)C1CC(Br)CCC1S**

COC(=O)C1CC(Br)CCC1[S-]: S | 342.5
COC(=O)[C-]1CC(Br)CCC1S: C | 355.9

**COC(=O)C1CC(C2CC2)CCC1[N+](=O)[O-]**

COC(=O)C1CC(C2CC2)CC[C-]1[N+](=O)[O-]: C | 352.7
COC(=O)[C-]1CC(C2CC2)CCC1[N+](=O)[O-]: C | 358.9

**COC(=O)C1CC(Cl)CCC1C(C)=O**

COC(=O)[C-]1CC(Cl)CCC1C(C)=O: C | 354.4
COC(=O)C1CC(Cl)CC[C-]1C(C)=O: C | 357.3
[CH2-]C(=O)C1CCC(Cl)CC1C(=O)OC: C | 360.3